**Bond lengths and angles (computed, gas phase, atoms numbered as in the SMILES, hydrogens last)**

**CC(=O)CC(C)(C)[C@@H]1[C@@H](CCO)CN[C@]1(NN)Oc1nnns1**

bond: length (Å)
C1-C2: 1.502
C2=O3: 1.218
C2-C4: 1.514
C4-C5: 1.553
C5-C6: 1.533
C5-C7: 1.536
C5-C8: 1.556
C8-C9: 1.547
C9-C10: 1.535
C10-C11: 1.520
C11-O12: 1.419
C9-C13: 1.520
C13-N14: 1.453
N14-C15: 1.421
C15-N16: 1.453
N16-N17: 1.426
C15-O18: 1.460
O18-C19: 1.327
C19:N20: 1.308
N20:N21: 1.355
N21:N22: 1.277
N22:S23: 1.686
C15-C8: 1.556
S23:C19: 1.713

angle: value (degrees)
C1-C2-O3: 121.0
C1-C2-C4: 117.3
O3-C2-C4: 121.8
C2-C4-C5: 114.6
C4-C5-C6: 107.0
C4-C5-C7: 106.5
C4-C5-C8: 113.2
C6-C5-C7: 107.5
C6-C5-C8: 113.1
C7-C5-C8: 109.2
C5-C8-C9: 116.8
C5-C8-C15: 119.1
C9-C8-C15: 102.2
C8-C9-C10: 118.3

**CC(=O)CC(C)(C)[C@@H]1[C@H](CCO)CN[C@]1(NN)Oc1nnns1**

bond: length (Å)
C1-C2: 1.506
C2=O3: 1.214
C2-C4: 1.516
C4-C5: 1.538
C5-C6: 1.534
C5-C7: 1.536
C5-C8: 1.550
C8-C9: 1.546
C9-C10: 1.533
C10-C11: 1.513
C11-O12: 1.429
C9-C13: 1.541
C13-N14: 1.469
N14-C15: 1.410
C15-N16: 1.447
N16-N17: 1.418
C15-O18: 1.479
O18-C19: 1.325
C19:N20: 1.309
N20:N21: 1.356
N21:N22: 1.277
N22:S23: 1.687
C15-C8: 1.535
S23:C19: 1.718

angle: value (degrees)
C1-C2-O3: 121.6
C1-C2-C4: 114.7
O3-C2-C4: 123.6
C2-C4-C5: 118.6
C4-C5-C6: 107.1
C4-C5-C7: 108.3
C4-C5-C8: 109.1
C6-C5-C7: 107.1
C6-C5-C8: 115.7
C7-C5-C8: 109.3
C5-C8-C9: 120.3
C5-C8-C15: 121.2
C9-C8-C15: 101.6
C8-C9-C10: 118.0

**CSc1cccs1**

bond: length (Å)
C1-S2: 1.809
S2-C3: 1.747
C3:C4: 1.371
C4:C5: 1.419
C5:C6: 1.368
C6:S7: 1.709
S7:C3: 1.724

angle: value (degrees)
C1-S2-C3: 100.4
S2-C3-C4: 127.8
S2-C3-S7: 121.3
C4-C3-S7: 110.9
C3-C4-C5: 112.8
C4-C5-C6: 112.4
C5-C6-S7: 111.7
C6-S7-C3: 92.2

**C#CCCC(=O)O/N=C/C(C)=O**

bond: length (Å)
C1#C2: 1.205
C2-C3: 1.461
C3-C4: 1.525
C4-C5: 1.503
C5=O6: 1.191
C5-O7: 1.379
O7-N8: 1.401
N8=C9: 1.275
C9-C10: 1.492
C10-C11: 1.499
C10=O12: 1.213

angle: value (degrees)
C1-C2-C3: 178.6
C2-C3-C4: 111.2
C3-C4-C5: 111.3
C4-C5-O6: 126.9
C4-C5-O7: 108.5
O6-C5-O7: 124.7
C5-O7-N8: 112.4
O7-N8-C9: 109.5
N8-C9-C10: 118.1
C9-C10-C11: 118.4
C9-C10-O12: 118.0
C11-C10-O12: 123.6

**C#CCCC(=O)O/N=C\C(C)=O**

bond: length (Å)
C1#C2: 1.205
C2-C3: 1.461
C3-C4: 1.526
C4-C5: 1.503
C5=O6: 1.195
C5-O7: 1.380
O7-N8: 1.400
N8=C9: 1.278
C9-C10: 1.506
C10-C11: 1.498
C10=O12: 1.213

angle: value (degrees)
C1-C2-C3: 178.6
C2-C3-C4: 111.0
C3-C4-C5: 110.3
C4-C5-O6: 125.6
C4-C5-O7: 118.0
O6-C5-O7: 116.3
C5-O7-N8: 113.5
O7-N8-C9: 112.2
N8-C9-C10: 132.3
C9-C10-C11: 122.4
C9-C10-O12: 115.2
C11-C10-O12: 122.4

**CC(C)Cc1onnc1Cl**

bond: length (Å)
C1-C2: 1.522
C2-C3: 1.522
C2-C4: 1.536
C4-C5: 1.482
C5:O6: 1.335
O6:N7: 1.430
N7:N8: 1.257
N8:C9: 1.368
C9-Cl10: 1.697
C9:C5: 1.358

angle: value (degrees)
C1-C2-C3: 111.1
C1-C2-C4: 111.4
C3-C2-C4: 109.5
C2-C4-C5: 112.7
C4-C5-O6: 120.3
C4-C5-C9: 132.7
O6-C5-C9: 106.9
C5-O6-N7: 106.9
O6-N7-N8: 108.1
N7-N8-C9: 109.7
N8-C9-Cl10: 122.9
N8-C9-C5: 108.4
Cl10-C9-C5: 128.7